Computed positions (Å) and forces (eV/Å, ±0.009), one bond to hydrogen stretched or pressed. Atoms in the order of the SMILES, hydrogens last

molecule,bond,relaxed length (Å),length (Å),"force on H, away from its neighbour (eV/Å)",energy above the relaxed shape (eV)
CC(=O)O[C@H](O)CCF,C8–H17,1.088,1.414,-4.523,1.000

CC(=O)O[C@H](O)CCF

Positions:
C1 2.752 1.395 0.879
C2 1.705 0.326 0.896
O3 1.732 -0.667 1.585
O4 0.711 0.591 0.032
C5 -0.346 -0.392 0.024
O6 0.111 -1.613 -0.446
C7 -1.399 0.131 -0.919
C8 -2.628 -0.740 -0.926
F9 -3.226 -0.705 0.331
H10 3.180 1.460 -0.119
H11 2.299 2.357 1.108
H12 3.523 1.158 1.602
H13 -0.712 -0.474 1.047
H14 0.675 -1.977 0.245
H15 -0.972 0.159 -1.923
H16 -1.665 1.146 -0.629
H17 -2.305 -2.087 -1.208
H18 -3.360 -0.378 -1.645

Forces:
C1 -0.016 -0.016 -0.028
C2 0.017 0.030 -0.009
O3 0.004 -0.017 0.014
O4 0.000 0.018 -0.001
C5 0.044 -0.076 0.017
O6 0.044 0.039 0.021
C7 0.080 -0.324 -0.040
C8 0.723 -3.537 -0.452
F9 0.197 -0.128 -0.381
H10 0.000 0.004 0.011
H11 -0.002 0.009 0.004
H12 0.003 -0.003 0.006
H13 -0.006 -0.002 -0.002
H14 -0.004 0.004 0.002
H15 -0.023 -0.009 0.006
H16 -0.057 -0.020 0.018
H17 -1.020 4.324 0.848
H18 0.018 -0.298 -0.033